Geometry and vibrations, calculated (gas phase, Å, at the energy minimum)

**COC(=O)c1ccnc(N)n1, C6H7N3O2**

18
COC(=O)c1ccnc(N)n1
H -3.3721 1.1363 1.5182
C -1.4332 0.4443 -0.0782
C 2.0449 -0.6389 0.0485
H 2.4797 -1.5521 1.7973
C 0.4902 0.7534 -1.6134
H -3.2950 -0.4356 2.3652
C 1.8336 0.5249 -1.8788
H 3.8165 -1.3271 0.7340
H -0.1530 1.3122 -2.2723
H -3.8115 -0.3469 0.6568
N 2.8256 -1.3902 0.8705
N 2.6258 -0.1641 -1.0646
C 0.0114 0.2199 -0.4263
N 0.7684 -0.4748 0.4170
H 2.2962 0.9098 -2.7784
C -3.1618 0.0748 1.4191
O -2.1775 1.0821 -0.7821
O -1.7883 -0.1279 1.0675

Frequencies (harmonic, cm-1): 33, 107, 142, 160, 184, 209, 314, 355, 370, 391, 444, 492, 528, 589, 603, 698, 796, 812, 827, 870, 955, 1004, 1008, 1023, 1066, 1138, 1185, 1193, 1229, 1244, 1350, 1374, 1472, 1484, 1497, 1498, 1506, 1619, 1621, 1651, 1780, 3066, 3148, 3180, 3184, 3247, 3615, 3748
Zero-point energy: 359 kJ/mol
Entropy at 298.15 K (vibrations below 60 cm^-1 counted as 60): 410.2 J/(mol K)
Rotational constants (GHz): 2.401, 0.734, 0.564

**COC(=O)c1ccnc(O)n1, C6H6N2O3**

17
COC(=O)c1ccnc(O)n1
N -2.3265 -1.5397 1.2196
H 2.5777 2.4723 -0.8603
N -0.0646 -0.8357 0.9124
H 0.2993 -2.2652 2.5749
H -3.7448 -0.7075 -0.0048
C -2.6899 -0.7227 0.2344
O 1.7909 0.6316 -0.3089
C -1.7879 0.0737 -0.4598
C -0.4633 -0.0269 -0.0689
H 3.7260 1.1534 -0.4927
O 0.2738 1.5536 -1.6841
C -1.0259 -1.5442 1.4976
C 0.5625 0.8082 -0.7810
O -0.6548 -2.3647 2.4854
C 2.7915 1.4132 -0.9745
H 2.8178 1.1651 -2.0319
H -2.0818 0.7356 -1.2574

Frequencies (harmonic, cm-1): 36, 108, 141, 158, 192, 212, 316, 354, 412, 447, 540, 551, 595, 604, 698, 799, 813, 827, 880, 961, 1006, 1012, 1031, 1095, 1180, 1186, 1214, 1229, 1278, 1358, 1386, 1461, 1480, 1498, 1506, 1516, 1623, 1638, 1783, 3069, 3152, 3188, 3188, 3246, 3802
Zero-point energy: 328 kJ/mol
Entropy at 298.15 K (vibrations below 60 cm^-1 counted as 60): 404.0 J/(mol K)
Rotational constants (GHz): 2.400, 0.734, 0.564

**COC(=O)c1ccnc(SC)n1, C7H8N2O2S**

20
COC(=O)c1ccnc(SC)n1
C -1.2583 -2.4915 -1.1009
H -0.0344 3.6210 1.4283
N 0.0440 -2.7453 -1.0735
H -1.4455 3.5952 0.3320
C -0.8904 -0.3385 -0.2236
H 2.9913 0.2130 -0.5954
C 0.8240 -1.7550 -0.6126
C -0.9216 3.0760 1.1299
H -2.8536 -1.0678 -0.6994
C -1.4117 0.9884 0.2504
C -1.7969 -1.2793 -0.6795
H -1.5958 2.9421 1.9716
O -0.4493 1.8044 0.6671
H 2.8223 -0.4237 1.0512
C 3.2146 -0.6232 0.0592
H 4.2891 -0.7845 0.1069
H -1.8929 -3.2853 -1.4728
S 2.5263 -2.1470 -0.6007
N 0.4256 -0.5597 -0.1839
O -2.5869 1.2608 0.2455

Frequencies (harmonic, cm-1): 33, 82, 102, 112, 148, 160, 184, 205, 208, 317, 348, 373, 420, 429, 532, 550, 684, 744, 770, 783, 808, 882, 889, 984, 991, 1000, 1008, 1020, 1096, 1180, 1185, 1215, 1228, 1246, 1351, 1360, 1383, 1456, 1467, 1480, 1485, 1497, 1506, 1603, 1612, 1781, 3062, 3067, 3150, 3159, 3166, 3183, 3185, 3239
Zero-point energy: 389 kJ/mol
Entropy at 298.15 K (vibrations below 60 cm^-1 counted as 60): 453.8 J/(mol K)
Rotational constants (GHz): 1.341, 0.555, 0.395